# Reaction enthalpies from bond strengths (calculated, gas phase, 298.15 K, bond dissociation enthalpies in kcal/mol, from a machine-learned potential, ±0.5 kcal/mol)

Fc1nonc1C(F)F + F -> FC(F)F + Fc1cnon1; broken C-C in Fc1nonc1C(F)F 110.1, F-H in F 136.3; formed C-F in FC(F)F 127.5, C-H in Fc1cnon1 121.0; ΔH 246.4 - 248.5 = -2.1 kcal/mol

CN(CCc1ccccc1)C(=O)CBr + Cl -> CN(CCc1ccccc1Cl)C(=O)CBr + [H][H]; broken C-H in CN(CCc1ccccc1)C(=O)CBr 112.6, Cl-H in Cl 103.0; formed C-Cl in CN(CCc1ccccc1Cl)C(=O)CBr 97.4, H-H in [H][H] 104.1; ΔH 215.6 - 201.5 = 14.1 kcal/mol

Nc1ncncn1 + CCl -> CN + Clc1ncncn1; broken N-C in Nc1ncncn1 114.1, C-Cl in CCl 83.6; formed N-C in CN 84.2, C-Cl in Clc1ncncn1 92.7; ΔH 197.7 - 176.9 = 20.8 kcal/mol

O=C(O)CC(O)C(=O)Cc1ccco1 + [H][H] -> CC(=O)C(O)CC(=O)O + c1ccoc1; broken C-C in O=C(O)CC(O)C(=O)Cc1ccco1 105.4, H-H in [H][H] 104.1; formed C-H in CC(=O)C(O)CC(=O)O 95.9, C-H in c1ccoc1 119.9; ΔH 209.5 - 215.8 = -6.3 kcal/mol